Conformers, calculated (gas phase, atoms numbered as in the SMILES, hydrogens last, machine-learned potential, ±0.1 kcal/mol)

ONc1nnc2cc(C(F)F)nc(O)c2n1

conformer: shape | relative energy (kcal/mol)
1: H17-O1-N2-C3 110°; O1-N2-C3-N4 154°; C7-C8-C9-F10 54°; N12-C13-O14-H21 -179°; hydrogen bond O14-H···N16 2.17 Å | 0.00
2: H17-O1-N2-C3 10°; O1-N2-C3-N4 166°; C7-C8-C9-F10 15°; N12-C13-O14-H21 -1°; hydrogen bond O1-H···N16 1.99 Å | 0.02
3: H17-O1-N2-C3 99°; O1-N2-C3-N4 -39°; C7-C8-C9-F10 15°; N12-C13-O14-H21 180°; hydrogen bond O14-H···N16 2.19 Å | 1.00
4: H17-O1-N2-C3 -99°; O1-N2-C3-N4 39°; C7-C8-C9-F10 12°; N12-C13-O14-H21 -1° | 1.41

ONc1nncc2[nH]c(Cl)cc12

1: H13-O1-N2-C3 -130°; O1-N2-C3-N4 -142° | 0.00
2: H13-O1-N2-C3 -5°; O1-N2-C3-N4 12°; hydrogen bond O1-H···N4 1.89 Å | 0.05
3: H13-O1-N2-C3 -60°; O1-N2-C3-N4 140° | 1.95

ONc1nncnc1C(F)(F)F

1: H13-O1-N2-C3 8°; O1-N2-C3-N4 -12°; N7-C8-C9-F10 16°; hydrogen bond O1-H···N4 1.92 Å | 0.00
2: H13-O1-N2-C3 -119°; O1-N2-C3-N4 -134°; N7-C8-C9-F10 -143° | 0.23
3: H13-O1-N2-C3 -63°; O1-N2-C3-N4 140°; N7-C8-C9-F10 137° | 4.59
4: H13-O1-N2-C3 114°; O1-N2-C3-N4 -116°; N7-C8-C9-F10 -29° | 7.62

ONc1nncnc1O

1: H10-O1-N2-C3 -9°; O1-N2-C3-N4 15°; N7-C8-O9-H13 0°; hydrogen bond O1-H···N4 1.95 Å | 0.00
2: H10-O1-N2-C3 -112°; O1-N2-C3-N4 -125°; N7-C8-O9-H13 -1° | 0.79
3: H10-O1-N2-C3 146°; O1-N2-C3-N4 138°; N7-C8-O9-H13 -167°; hydrogen bond O9-H···O1 1.90 Å | 2.16
4: H10-O1-N2-C3 -60°; O1-N2-C3-N4 132°; N7-C8-O9-H13 -172°; hydrogen bond O9-H···O1 1.98 Å | 3.30
5: H10-O1-N2-C3 -12°; O1-N2-C3-N4 3°; N7-C8-O9-H13 -165°; hydrogen bond O1-H···N4 1.96 Å | 4.52

ONc1nncs1

1: H8-O1-N2-C3 -126°; O1-N2-C3-N4 -148° | 0.00
2: H8-O1-N2-C3 1°; O1-N2-C3-N4 9°; hydrogen bond O1-H···N4 1.99 Å | 2.31

ONc1nnnc2ccccc12

1: H13-O1-N2-C3 6°; O1-N2-C3-N4 -12°; hydrogen bond O1-H···N4 1.90 Å | 0.00
2: H13-O1-N2-C3 -134°; O1-N2-C3-N4 -136° | 1.86
3: H13-O1-N2-C3 -62°; O1-N2-C3-N4 137° | 3.38